Computed geometry (gas phase, Å, at the energy minimum)

25
C9H14N2
H 1.7888 -0.8395 2.0680
C -0.5433 0.4736 0.7910
H -1.8045 -1.1733 1.3388
H 0.2748 1.7640 2.3160
H 2.4249 0.7953 2.1957
H -1.4141 1.1264 0.7170
H 2.5491 0.7260 -0.0576
C -0.8644 1.2530 -2.2374
C -1.3800 -1.3341 -0.7780
C 0.1962 0.4049 -1.6792
C -0.9796 -0.9851 0.6495
H -0.4771 -1.3411 -2.7501
C 0.2433 0.6997 2.0815
H 0.6456 -1.6608 -1.4264
N -1.7171 1.9172 -2.6500
C 0.5062 0.8719 -0.2484
H 1.0854 0.5587 -2.2943
N 1.7240 0.2366 0.2547
C 1.6483 0.1881 1.7300
C -0.2194 -1.0691 -1.7270
H 0.5812 1.9670 -0.2580
H -1.6774 -2.3812 -0.8411
H -0.1887 0.1777 2.9342
H -0.1567 -1.6381 0.9519
H -2.2453 -0.7379 -1.0808
SMILES: N#C[C@@H]1CCC[C@H]2CCN[C@H]21

30
C13H13N3O
C 1.5929 0.5580 0.8876
N -1.3191 -0.7834 -2.7064
C -1.9664 -0.4027 1.5800
H 0.5680 -1.7949 -2.8061
H 1.6918 0.4402 -0.1862
N -0.7303 -0.3484 -0.5238
C 2.6341 1.1358 2.8329
H 0.3717 1.2898 -2.9340
C -0.8168 -0.1651 0.8586
C 0.3243 0.4661 2.9418
O -2.8815 -0.9568 -1.0712
H -0.8855 0.3581 4.7275
H 1.1359 -0.8573 -5.0336
C 0.0452 -0.8950 -3.1107
C -0.8684 0.2131 3.6563
C 0.3626 0.2814 1.5378
H 1.9159 0.3058 -2.9400
H 1.5174 1.0560 4.6466
C -1.9787 -0.2097 2.9769
C -1.7324 -0.7217 -1.3891
C 1.5089 0.9052 3.5758
N 2.6886 0.9667 1.4867
H -2.8967 -0.4058 3.5131
H 0.1481 -0.1338 -0.9569
H 3.5501 1.4724 3.2982
C 0.8690 0.3684 -3.1968
H -0.3912 0.1446 -5.0003
H -2.8516 -0.7351 1.0664
H -2.0119 -1.2270 -3.2860
C 0.4058 -0.3250 -4.4453
SMILES: O=C(Nc1cccc2ccncc12)NC1CC1

45
C17H23F3OS
C -0.0098 2.9027 -0.8290
C 1.1829 1.1946 0.6202
C -0.6446 -4.0073 -1.0424
H -2.8446 -3.6928 0.5741
C 0.6673 1.6798 -0.7379
H -1.5486 0.7923 0.1449
H -0.3201 2.1293 1.8734
C -1.9616 -3.1540 0.9301
F 3.7232 3.0934 2.6494
C -0.5313 3.3530 -2.0338
C 0.2845 1.3751 -3.1152
H 0.3295 0.6450 2.5356
H -2.0084 -3.1324 2.0187
H -0.1479 3.5114 0.0555
H -0.7940 2.9329 -4.1267
C -0.7047 -3.8851 0.4724
H -2.0568 0.5491 1.8214
H 1.8087 3.2572 0.9677
H -1.5136 -4.5513 -1.4199
S -0.5558 -2.3927 -1.8488
C 1.8700 -0.1690 0.5055
C -0.0034 1.1176 1.6104
F 3.2117 1.0167 2.8716
H 2.7762 -0.0948 -0.0980
H -2.0195 -0.6061 -1.4365
C -2.0177 -1.6429 -1.1001
H 1.2054 -0.9032 0.0594
C 2.7255 2.2071 2.5019
H -0.6918 -4.8851 0.9114
H -2.9932 -1.2868 0.7625
F 1.7869 2.5388 3.4013
C -1.2352 0.3884 1.1127
C 0.8074 0.9272 -1.9026
H 0.2491 -4.5414 -1.3619
H 0.1787 -3.3550 0.8305
H 3.0908 2.1863 0.4390
H -1.0523 4.2996 -2.0716
H 0.4034 0.7657 -4.0003
C 2.2133 2.2524 1.0829
C -0.3873 2.5868 -3.1872
C -2.0415 -1.7213 0.4262
H -2.9156 -2.1226 -1.4957
H 1.3090 -0.0274 -1.8757
O -0.9748 -0.9998 1.0136
H 2.1505 -0.5310 1.4909
SMILES: C[C@@](CCO[C@@H]1CCCSC1)(CC(F)(F)F)c1ccccc1

45
C17H23F3OS
O 0.0594 -0.5777 -1.8049
H -2.3448 -4.3713 -1.4553
C 2.2435 2.3311 0.9056
H 2.0502 -1.0260 -2.1795
C -2.3878 1.4446 1.1731
C 1.9863 0.4545 -0.6412
H -2.0300 -5.1396 0.1007
F 1.7604 4.6536 0.7824
H 2.0918 -0.2976 0.1422
H -1.3990 2.5099 -0.3850
H -1.8572 -0.8459 -0.1678
H 0.2315 2.1842 -1.9278
C 0.2099 -2.9978 -1.8795
S -0.0152 -4.5176 -0.9321
C -2.0320 -2.9703 0.1619
H -3.1356 0.2591 2.8020
C 1.8538 3.6057 1.6155
C -1.2735 1.7998 0.4180
C -2.2710 0.5342 2.2150
H -0.9151 -0.7307 3.3003
C 0.9195 2.6460 -1.2223
H 0.4383 -1.7610 -0.1419
H 2.4972 1.6181 1.6898
H 1.0408 -0.0956 1.9900
F 2.7974 3.9219 2.5185
H -3.3482 1.8839 0.9422
C 1.4121 -0.1808 -1.9016
H 3.1655 2.5689 0.3732
H -0.3964 -3.0271 -2.7869
H -1.4852 -2.9437 1.1070
F 0.6967 3.5257 2.2739
H 1.4485 0.5277 -2.7272
H 0.4737 3.5715 -0.8688
C -0.0172 1.2601 0.6890
C -0.1618 -1.7688 -1.0590
H 1.2596 -2.9864 -2.1706
H -3.0958 -2.9013 0.4012
C -1.7634 -4.2958 -0.5341
H 3.0039 0.7634 -0.9014
C -1.6333 -1.7728 -0.6928
C 1.2372 1.6865 -0.0767
C -1.0261 -0.0200 2.4929
H -2.2093 -1.7678 -1.6235
H 1.8372 2.9025 -1.7540
C 0.0831 0.3429 1.7394
SMILES: C[C@@](CCO[C@H]1CCCSC1)(CC(F)(F)F)c1ccccc1

17
C5H9BrClN
H 1.6508 -1.3340 -0.2348
N -0.6408 0.1279 0.2664
H -1.1040 2.1531 0.1960
H -0.1362 -0.6105 2.1392
C -0.2936 1.5061 0.5289
C -0.8916 -0.2235 -1.0452
C 0.0008 -0.8762 1.0913
H 2.0270 -0.1008 0.9822
H -0.1626 1.6399 1.6003
H 0.6239 1.8195 0.0171
H -0.7672 1.6803 -2.0389
C -0.9513 0.6210 -2.0832
H -0.4949 -1.8328 0.9263
Br -1.4547 0.0024 -3.7906
C 1.4855 -1.0233 0.7935
Cl 2.1946 -2.2712 1.8508
H -1.0858 -1.2778 -1.1992
SMILES: CN(/C=C/Br)CCCl

30
C12H16O2
H 1.2870 -0.6511 1.3559
H -2.5005 3.1975 3.6654
H 2.0965 -1.4419 -0.8763
O -0.6231 0.3802 -1.1808
O 1.4587 1.0884 -0.4677
H 0.7044 -0.1679 -3.2767
H 0.3888 -3.2360 -1.1683
C -0.4611 0.5429 1.6977
C 0.5687 -0.0088 -0.5447
H -0.7272 -2.0402 -1.8724
H -1.0648 1.0090 -0.5996
C 0.1736 1.6466 2.2721
C -1.9342 2.4583 3.1168
C 0.3173 -0.4622 0.8955
C 0.3154 -2.3362 -1.7754
H -0.0498 3.4433 3.4164
H -3.6463 1.2480 2.6572
C -1.8428 0.4151 1.8443
C -0.5558 2.5950 2.9774
C 1.1793 -1.1213 -1.3718
H 1.2416 1.7613 2.1512
H 2.4417 -0.5500 -3.1681
C 1.4416 -0.8611 -2.8740
C -2.5771 1.3654 2.5493
H -0.2279 -1.4054 0.8517
H -2.3451 -0.4393 1.4084
H 1.5801 1.4079 -1.3664
H 1.8975 -2.9853 -3.1433
H 0.4324 -2.5261 -4.0293
C 1.0311 -2.3259 -3.1444
SMILES: OC(O)(Cc1ccccc1)C1CCC1